A distorted molecule, calculated positions (Å) and forces (eV/Å, ±0.009). Atoms in the order of the SMILES, hydrogens last

## O=C[C@@H](/C=C\Oc1ccccc1)c1ccco1

Energy above the relaxed shape: 1.397 eV

atom x y z Fx Fy Fz
O1 3.322 -0.837 -1.890 0.071 -0.376 0.120
C2 3.007 -1.204 -0.784 0.438 0.878 0.360
C3 1.565 -1.170 -0.297 -0.667 -2.153 -0.800
C4 0.599 -0.819 -1.412 -2.332 2.546 1.321
C5 -0.465 0.074 -1.261 5.607 -2.715 4.183
O6 -0.612 0.650 0.015 -1.011 0.178 -1.050
C7 -1.233 1.916 0.023 1.056 -1.437 0.829
C8 -0.896 2.806 -0.956 -1.915 2.563 1.327
C9 -1.444 4.138 -0.846 1.620 -0.757 -2.533
C10 -2.249 4.474 0.182 -0.501 -2.000 1.694
C11 -2.536 3.522 1.204 1.175 -0.310 -0.366
C12 -1.975 2.240 1.175 -0.451 0.657 -0.987
C13 1.213 -2.524 0.338 0.458 2.382 0.749
C14 0.848 -2.899 1.606 0.939 -0.687 -2.536
C15 0.744 -4.329 1.521 -1.272 1.734 4.125
C16 0.968 -4.579 0.279 -0.029 -7.376 -2.569
O17 1.321 -3.602 -0.444 0.530 3.027 -2.632
H18 3.803 -1.455 -0.018 -0.737 -0.115 -0.514
H19 1.472 -0.495 0.508 0.052 1.085 0.831
H20 0.728 -1.219 -2.372 0.238 -0.709 -1.036
H21 -1.097 0.335 -1.981 -2.614 1.087 -2.758
H22 -0.213 2.559 -1.695 0.988 -0.400 -1.296
H23 -1.187 4.873 -1.659 -0.326 -0.825 1.064
H24 -2.695 5.402 0.295 -0.545 1.718 -0.077
H25 -3.057 3.851 2.076 -0.478 0.040 0.282
H26 -2.135 1.480 1.934 0.014 0.264 -0.092
H27 0.823 -2.249 2.397 -0.355 1.189 1.820
H28 0.438 -4.951 2.340 0.032 -0.378 -0.208
H29 0.948 -5.549 -0.272 0.015 0.889 0.750